# Reaction energies (calculated, gas phase, 298.15 K, from a machine-learned potential, ±0.03 eV)

reaction: reaction enthalpy (eV)
Nc1ccc(CC(N)(O)[SiH3])cc1 + ClCl ⇌ Nc1ccc(CC(N)(O)[SiH3])cc1Cl + Cl: -1.305
Nc1ccc(CC(N)(O)[SiH3])cc1 + ClCl ⇌ Nc1ccc(C(Cl)C(N)(O)[SiH3])cc1 + Cl: -1.253
Cc1ccc(C(C(=O)O)C(=O)O)cc1 + CO ⇌ COC(=O)C(C(=O)O)c1ccc(C)cc1 + O: -0.254
Cc1ccc(C(C(=O)O)C(=O)O)cc1 + O[N+](=O)[O-] ⇌ Cc1ccc(C(C(=O)O)C(=O)O)cc1[N+](=O)[O-] + O: -1.222
CC(C)COCCl + O ⇌ CC(C)COCO + Cl: 0.070
CC(C)COCCl + ClCl ⇌ CC(C)(Cl)COCCl + Cl: -1.415
C#Cc1cc(C(=O)O)on1 + O[N+](=O)[O-] ⇌ C#Cc1noc(C(=O)O)c1[N+](=O)[O-] + O: -0.728
C#Cc1cc(C(=O)O)on1 + C ⇌ C#C + Cc1cc(C(=O)O)on1: 0.107
Brc1ccc(-c2ccccc2)nc1 + ClCl ⇌ Clc1cc(Br)cnc1-c1ccccc1 + Cl: -1.101
Brc1ccc(-c2ccccc2)nc1 + O[N+](=O)[O-] ⇌ O=[N+]([O-])c1cccc(-c2ccc(Br)cn2)c1 + O: -1.317
O=C1CC(c2ccccc2)C(=O)N1 + ClCl ⇌ O=C1NC(=O)C(c2ccccc2)C1Cl + Cl: -1.085
O=C1CC(c2ccccc2)C(=O)N1 + ClCl ⇌ O=C1CC(c2ccc(Cl)cc2)C(=O)N1 + Cl: -1.259